## Calculated electron affinities of radicals (isolated molecules, 298.15 K, ±0.02 eV)

{"radical": "CC(=O)C[C](N)C(=O)NCC(=O)O", "anion": "CC(=O)C[C-](N)C(=O)NCC(=O)O", "electron_affinity_ev": 1.640}
{"radical": "CC(=O)CC(N)C(=O)N[CH]C(=O)O", "anion": "CC(=O)CC(N)C(=O)N[CH-]C(=O)O", "electron_affinity_ev": 1.859}
{"radical": "CC(=O)CC([NH])C(=O)NCC(=O)O", "anion": "CC(=O)CC([NH-])C(=O)NCC(=O)O", "electron_affinity_ev": 2.316}
{"radical": "CC(=O)[CH]C(N)C(=O)NCC(=O)O", "anion": "CC(=O)[CH-]C(N)C(=O)NCC(=O)O", "electron_affinity_ev": 3.011}
{"radical": "CC(=O)CC(N)C(=O)[N]CC(=O)O", "anion": "CC(=O)CC(N)C(=O)[N-]CC(=O)O", "electron_affinity_ev": 3.854}
{"radical": "CC(=O)CC(N)C(=O)NCC([O])=O", "anion": "CC(=O)CC(N)C(=O)NCC(=O)[O-]", "electron_affinity_ev": 3.984}